**Computed effects of one substituent (isolated molecules, 298.15 K, ±0.6 kcal/mol)**

**Addition of methanol to the carbonyl group with CO**

substituent: molecule; product; reaction enthalpy (kcal/mol)
methylsulfinyl: CS(=O)CC(=O)CCC#N; COC(O)(CCC#N)CS(C)=O; -11.0
propynyl: CC#CCC(=O)CCC#N; CC#CCC(O)(CCC#N)OC; -10.9
4-(trifluoromethyl)phenyl: N#CCCC(=O)Cc1ccc(C(F)(F)F)cc1; COC(O)(CCC#N)Cc1ccc(C(F)(F)F)cc1; -9.1
4-fluorophenyl: N#CCCC(=O)Cc1ccc(F)cc1; COC(O)(CCC#N)Cc1ccc(F)cc1; -9.0
methyl: CCC(=O)CCC#N; CCC(O)(CCC#N)OC; -8.6
H: CC(=O)CCC#N; COC(C)(O)CCC#N; -8.4
trimethylsilyl: C[Si](C)(C)CC(=O)CCC#N; COC(O)(CCC#N)C[Si](C)(C)C; -4.5

**Bond dissociation enthalpy**

substituent: molecule; product; bond dissociation enthalpy (kcal/mol)
vinyl: C#CC(=O)CC=C; C#C[C]=O + [CH2]C=C; 68.5
isopropenyl: C#CC(=O)CC(=C)C; C#C[C]=O + [CH2]C(=C)C; 70.0
nitro: C#CC(=O)C[N+](=O)[O-]; C#C[C]=O + [CH2][N+](=O)[O-]; 77.8
cyclopropyl: C#CC(=O)CC1CC1; C#C[C]=O + [CH2]C1CC1; 80.8
fluoro: C#CC(=O)CF; C#C[C]=O + [CH2]F; 81.1
methoxymethyl: C#CC(=O)CCOC; C#C[C]=O + [CH2]COC; 84.3
H: acetylacetylene, C#CC(C)=O; C#C[C]=O + [CH3]; 84.4
carboxymethyl: C#CC(=O)CCC(=O)O; C#C[C]=O + [CH2]CC(=O)O; 84.7

H: CC(=O)CP(C)C; C[C]=O + [CH2]P(C)C; 79.6
vinyl: C=CCC(=O)CP(C)C; C=CC[C]=O + [CH2]P(C)C; 80.1
4-chlorophenyl: CP(C)CC(=O)Cc1ccc(Cl)cc1; [CH2]P(C)C + O=[C]Cc1ccc(Cl)cc1; 80.9
cyanomethyl: CP(C)CC(=O)CCC#N; [CH2]P(C)C + N#CCC[C]=O; 81.6
2-furyl: CP(C)CC(=O)Cc1ccco1; [CH2]P(C)C + O=[C]Cc1ccco1; 81.8
hydroxy: CP(C)CC(=O)CO; [CH2]P(C)C + O=[C]CO; 83.1